Distorted molecules, calculated positions (Å), relaxed positions (Å), forces (eV/Å, ±0.009) and work on the way back, half of force times distance (eV). Atoms in the order of the SMILES, hydrogens last

## O=CC[C@H](Cc1ccncc1)c1cccs1

atom x y z x0 y0 z0 Fx Fy Fz work
O1 -2.690 -1.428 2.278 -2.845 -1.456 2.029 -1.994 2.434 0.660 0.038
C2 -2.201 -2.395 1.815 -2.128 -2.409 1.839 2.480 -0.212 0.574 0.099
C3 -0.818 -2.331 1.241 -0.759 -2.335 1.218 -0.730 -0.720 -2.204 0.005
C4 -0.386 -1.017 0.560 -0.374 -0.941 0.732 -3.692 3.763 5.639 0.606
C5 -1.207 -0.482 -0.674 -1.186 -0.558 -0.522 0.952 -11.541 1.383 0.554
C6 -1.072 0.779 -1.079 -0.972 0.877 -0.902 0.072 5.060 0.896 0.331
C7 -0.132 1.200 -1.964 -0.002 1.261 -1.822 5.067 4.194 -1.750 0.333
C8 0.286 2.698 -2.114 0.183 2.612 -2.090 -9.868 -8.438 11.120 1.004
N9 -0.567 3.576 -1.462 -0.522 3.589 -1.514 6.828 2.057 -5.971 0.322
C10 -1.416 3.214 -0.705 -1.453 3.213 -0.631 -6.286 -5.249 6.717 0.367
C11 -1.718 1.692 -0.276 -1.711 1.890 -0.296 -0.204 5.733 -1.860 0.585
C12 0.982 -0.969 0.533 1.099 -0.823 0.486 9.146 4.209 -1.371 0.875
C13 1.977 0.105 0.862 1.950 0.142 0.949 -1.769 1.950 4.270 0.246
C14 3.505 0.022 0.527 3.280 -0.003 0.464 -14.129 -8.748 -3.689 1.815
C15 3.497 -1.048 -0.336 3.418 -1.077 -0.363 -6.414 2.673 3.152 0.172
S16 1.886 -1.825 -0.639 1.935 -1.915 -0.557 2.459 -1.020 -0.497 0.086
H17 -2.603 -3.350 2.059 -2.453 -3.420 2.143 -0.580 -1.404 -0.299 -0.007
H18 -0.122 -2.811 1.927 -0.053 -2.693 1.974 0.228 0.813 0.517 0.068
H19 -0.787 -3.085 0.480 -0.714 -3.070 0.408 -0.112 -0.720 -0.958 0.025
H20 -0.559 -0.133 1.521 -0.625 -0.228 1.520 -0.050 -2.137 -2.518 0.104
H21 -0.691 -1.505 -1.439 -0.892 -1.212 -1.346 -2.231 3.142 1.217 0.741
H22 -2.197 -0.696 -0.262 -2.242 -0.725 -0.314 -0.286 -0.313 -0.984 0.037
H23 0.653 0.477 -2.304 0.610 0.520 -2.320 -1.214 0.469 -0.213 0.038
H24 0.654 3.003 -2.857 0.933 2.927 -2.804 6.271 4.225 -10.137 0.446
H25 -2.011 4.007 -0.239 -2.020 4.012 -0.171 -0.146 -0.488 0.214 0.007
H26 -2.538 1.603 0.458 -2.480 1.651 0.427 0.737 -0.612 -0.497 0.014
H27 1.520 1.022 1.778 1.625 0.937 1.604 1.489 -2.823 -2.967 0.456
H28 4.181 0.566 0.751 4.093 0.659 0.720 8.242 6.891 3.065 -0.090
H29 4.249 -1.434 -0.750 4.305 -1.428 -0.861 5.735 -3.184 -3.509 0.346

Sum of the work: 9.624 eV. Energy above the relaxed shape: 10.308 eV

## COc1ccc([C@H](C=O)/C=C\C(F)(F)F)cc1

atom x y z x0 y0 z0 Fx Fy Fz work
C1 -3.655 2.260 1.902 -3.690 2.284 1.872 -2.294 0.813 -0.213 0.053
O2 -3.677 1.275 0.905 -3.627 1.383 0.783 -1.455 -0.530 -1.406 0.021
C3 -2.543 0.914 0.345 -2.391 0.995 0.377 6.027 1.519 1.395 0.542
C4 -2.326 0.027 -0.693 -2.359 0.096 -0.692 -2.660 -0.013 -1.760 0.043
C5 -1.094 -0.361 -1.329 -1.147 -0.364 -1.173 -1.792 4.350 6.311 0.533
C6 0.032 -0.033 -0.680 0.058 0.061 -0.604 4.142 3.131 3.544 0.336
C7 1.620 -0.467 -1.060 1.383 -0.476 -1.115 -10.058 -4.380 -5.904 1.374
C8 1.322 -0.318 -2.584 1.402 -0.338 -2.625 3.567 -0.675 0.197 0.145
O9 1.438 -1.227 -3.377 1.410 -1.265 -3.395 -0.984 -0.524 0.255 0.021
C10 1.676 -1.925 -0.825 1.580 -1.902 -0.697 2.468 3.106 2.904 0.103
C11 2.471 -2.247 0.174 2.484 -2.351 0.171 1.688 -5.753 0.985 0.309
C12 3.526 -1.438 0.837 3.488 -1.477 0.854 -0.927 1.410 0.161 -0.009
F13 4.152 -2.261 1.760 4.248 -2.189 1.689 -0.245 2.513 -1.748 0.141
F14 4.391 -0.774 -0.092 4.314 -0.866 -0.009 -1.271 -1.787 2.674 0.242
F15 2.847 -0.367 1.514 2.915 -0.500 1.579 2.070 -1.838 -0.657 0.171
C16 0.001 0.959 0.445 0.014 0.958 0.453 -0.938 -0.532 0.062 -0.006
C17 -1.255 1.487 0.923 -1.200 1.429 0.951 1.146 -1.498 -0.643 0.066
H18 -3.315 1.766 2.793 -3.243 1.851 2.767 0.913 0.657 0.570 0.053
H19 -3.265 3.260 1.558 -3.191 3.224 1.635 0.314 -1.293 0.607 0.058
H20 -4.742 2.439 2.080 -4.746 2.468 2.045 0.758 -0.036 -0.074 -0.001
H21 -3.291 -0.253 -1.188 -3.294 -0.226 -1.127 0.987 -0.227 0.354 0.006
H22 -1.047 -1.060 -1.964 -1.139 -1.062 -2.002 -0.298 -4.901 -5.279 0.119
H23 2.197 0.227 -0.750 2.178 0.164 -0.729 4.236 4.068 2.502 -0.142
H24 1.364 0.656 -3.000 1.370 0.705 -2.986 -0.807 1.633 -0.093 0.037
H25 0.959 -2.587 -1.120 0.904 -2.618 -1.145 -1.623 -1.325 -1.339 0.082
H26 2.561 -3.449 0.499 2.544 -3.397 0.431 -0.339 3.465 -0.721 0.117
H27 0.984 1.202 1.031 0.936 1.291 0.911 -2.017 -0.347 -1.392 0.116
H28 -1.153 2.204 1.796 -1.198 2.124 1.777 -0.610 -1.008 -1.291 0.066

Sum of the work: 4.599 eV. Energy above the relaxed shape: 4.774 eV

## C/C(=C/CO)CN

atom x y z x0 y0 z0 Fx Fy Fz work
C1 1.022 -1.238 1.505 1.034 -1.212 1.505 1.196 0.663 -1.505 0.016
C2 0.473 -0.206 0.533 0.486 -0.198 0.545 0.189 -0.091 0.043 0.001
C3 1.176 0.233 -0.521 1.191 0.252 -0.500 1.018 -0.520 0.762 0.011
C4 0.681 1.217 -1.505 0.665 1.236 -1.508 -0.948 1.515 -0.151 0.022
O5 -0.176 0.650 -2.471 -0.202 0.637 -2.459 -1.111 -0.863 0.353 0.022
C6 -0.966 0.261 0.759 -0.935 0.252 0.787 2.038 -0.910 2.348 0.069
N7 -1.784 -0.289 -0.239 -1.832 -0.307 -0.242 -2.963 -2.233 -1.217 0.093
H8 0.377 -2.087 1.538 0.411 -2.109 1.528 -0.372 -0.803 0.002 0.002
H9 2.074 -1.547 1.214 2.047 -1.505 1.236 -1.317 0.302 0.395 0.028
H10 1.027 -0.806 2.478 1.050 -0.812 2.520 0.177 0.246 0.913 0.020
H11 2.210 -0.153 -0.661 2.186 -0.148 -0.662 -0.847 0.212 0.045 0.011
H12 1.501 1.661 -2.054 1.489 1.667 -2.074 0.223 0.014 -0.086 0.000
H13 0.130 2.091 -1.033 0.156 2.060 -0.995 0.676 -0.900 -0.075 0.021
H14 -0.916 0.230 -1.945 -0.921 0.246 -1.937 0.953 0.572 -0.669 0.000
H15 -1.223 -0.038 1.819 -1.233 -0.032 1.799 -0.026 0.334 -0.892 0.010
H16 -1.019 1.323 0.695 -1.005 1.338 0.719 -0.051 0.879 0.013 0.006
H17 -1.804 -1.344 -0.238 -1.795 -1.319 -0.215 0.479 1.517 0.109 0.022
H18 -2.772 -0.070 -0.024 -2.790 -0.046 -0.046 0.687 0.066 -0.389 -0.001

Sum of the work: 0.354 eV. Energy above the relaxed shape: 0.354 eV

## Cc1ccc(C(=O)CC=O)cc1

atom x y z x0 y0 z0 Fx Fy Fz work
C1 0.730 -2.607 -2.610 0.728 -2.486 -2.616 -5.765 25.723 -1.501 1.567
C2 0.421 -1.584 -1.380 0.374 -1.623 -1.439 -0.444 -5.140 -0.283 0.119
C3 -0.043 -0.337 -1.584 -0.015 -0.297 -1.621 1.138 4.339 -1.500 0.130
C4 -0.180 0.523 -0.462 -0.320 0.515 -0.536 -3.893 0.703 0.448 0.253
C5 -0.431 -0.015 0.789 -0.235 0.007 0.762 3.483 -0.703 -2.158 0.363
C6 -0.537 0.839 1.962 -0.525 0.838 1.960 -4.559 6.280 -16.560 -0.014
O7 -0.440 0.516 2.964 -0.315 0.432 3.085 2.837 -6.648 19.199 1.618
C8 -1.103 2.303 1.727 -1.046 2.254 1.755 -0.179 -2.137 1.365 0.066
C9 0.103 3.003 1.480 0.117 3.186 1.503 1.268 5.785 0.304 0.542
O10 0.267 3.854 0.584 0.251 3.836 0.496 0.246 -2.133 0.832 -0.019
C11 0.136 -1.318 0.929 0.159 -1.319 0.952 -2.592 3.785 -0.854 -0.042
C12 0.446 -2.213 0.067 0.455 -2.122 -0.136 -4.647 12.226 -10.235 1.574
H13 0.517 -3.343 -2.463 0.507 -3.533 -2.415 -7.475 -25.524 5.420 2.592
H14 0.254 -2.224 -3.493 0.180 -2.181 -3.504 -0.451 0.118 -0.276 0.021
H15 1.583 -2.476 -2.729 1.793 -2.409 -2.839 13.841 1.472 -2.094 1.618
H16 -0.083 0.432 -2.546 -0.080 0.106 -2.623 0.225 -3.179 1.716 0.452
H17 -0.638 1.533 -0.609 -0.603 1.543 -0.710 1.173 -0.713 -0.299 0.032
H18 -1.725 2.287 0.878 -1.750 2.330 0.932 -1.216 0.469 -0.567 0.010
H19 -1.518 2.597 2.755 -1.519 2.543 2.692 0.356 -0.369 -1.801 0.067
H20 0.731 3.115 2.419 0.861 3.234 2.314 0.268 -0.729 -1.033 0.028
H21 0.208 -1.731 1.768 0.226 -1.699 1.962 0.329 -2.217 7.933 0.737
H22 0.887 -2.965 0.177 0.753 -3.150 0.020 6.054 -11.409 1.945 0.497

Sum of the work: 12.211 eV. Energy above the relaxed shape: 10.573 eV